# Computed geometry and vibrations (isolated molecules, Å, at the energy minimum)

## C#CC[C@@H]1C[C@H]1c1cccs1, C10H10S

Harmonic vibrations (cm^-1): 24, 56, 90, 134, 155, 273, 311, 324, 333, 412, 502, 563, 588, 623, 642, 657, 702, 706, 759, 787, 840, 849, 870, 910, 917, 944, 977, 1022, 1056, 1078, 1094, 1099, 1116, 1139, 1170, 1239, 1258, 1267, 1323, 1369, 1387, 1432, 1483, 1486, 1507, 1586, 2175, 3039, 3077, 3148, 3154, 3166, 3210, 3225, 3241, 3254, 3462
Zero-point energy: 4.539 eV
Entropy at 298.15 K (vibrations below 60 cm^-1 counted as 60): 426.5 J/(mol K)
Rotational constants (GHz): 2.471, 0.502, 0.464

21
C10H10S
C 1.844 -2.106 -2.832
C 0.806 -2.128 -2.219
C -0.446 -2.126 -1.465
C -0.747 -0.803 -0.790
C -0.381 0.503 -1.428
C 0.356 0.036 -0.200
C 0.145 0.723 1.091
C -0.273 2.003 1.329
C -0.375 2.310 2.715
C -0.030 1.256 3.509
S 0.411 -0.112 2.576
H 2.757 -2.100 -3.373
H -0.403 -2.915 -0.711
H -1.263 -2.380 -2.143
H -1.668 -0.805 -0.223
H 0.164 0.471 -2.360
H -1.074 1.323 -1.319
H 1.358 -0.334 -0.379
H -0.488 2.704 0.537
H -0.684 3.269 3.102
H -0.009 1.211 4.584

## C=C[C@@H](O)OC/C=C\c1ccco1, C10H12O3

Harmonic vibrations (cm^-1): 19, 37, 58, 75, 102, 146, 180, 195, 244, 301, 326, 387, 442, 456, 537, 582, 606, 629, 639, 715, 738, 750, 767, 820, 880, 900, 937, 943, 961, 975, 1010, 1022, 1029, 1034, 1046, 1053, 1107, 1144, 1162, 1184, 1220, 1242, 1261, 1296, 1305, 1312, 1350, 1391, 1426, 1432, 1440, 1460, 1507, 1534, 1604, 1696, 1703, 3005, 3014, 3068, 3155, 3178, 3186, 3195, 3249, 3258, 3269, 3292, 3798
Zero-point energy: 5.516 eV
Entropy at 298.15 K (vibrations below 60 cm^-1 counted as 60): 475.5 J/(mol K)
Rotational constants (GHz): 2.496, 0.296, 0.271

25
C10H12O3
C -3.688 1.688 -2.941
C -2.424 1.316 -2.757
C -1.788 1.161 -1.406
O -2.718 1.062 -0.362
O -0.958 0.035 -1.489
C -0.104 -0.101 -0.360
C 0.776 -1.283 -0.614
C 1.751 -1.742 0.183
C 2.163 -1.204 1.456
C 3.142 -1.592 2.324
C 3.089 -0.690 3.429
C 2.085 0.178 3.155
O 1.508 -0.116 1.960
H -4.333 1.913 -2.104
H -4.099 1.784 -3.935
H -1.773 1.107 -3.596
H -1.185 2.040 -1.153
H -3.326 0.353 -0.596
H 0.488 0.813 -0.236
H -0.694 -0.228 0.549
H 0.583 -1.798 -1.546
H 2.311 -2.612 -0.133
H 3.815 -2.419 2.183
H 3.709 -0.686 4.307
H 1.670 1.018 3.680